## Electron affinities of radicals, calculated (isolated molecules, 298.15 K, machine-learned potential, ±0.5 kcal/mol)

radical: anion; electron affinity (kcal/mol)
[CH2]C(=O)OCCC(COC(C)=O)SC: [CH2-]C(=O)OCCC(COC(C)=O)SC; 46.1
[CH2]C(=O)OCC(CCOC(C)=O)SC: [CH2-]C(=O)OCC(CCOC(C)=O)SC; 49.6
[CH2]C(=O)OCC(CC[N+](=O)[O-])SC: [CH2-]C(=O)OCC(CC[N+](=O)[O-])SC; 54.0
CSC[C](C#N)CCC=O: CSC[C-](C#N)CCC=O; 42.7
CSCC(C#N)C[CH]C=O: CSCC(C#N)C[CH-]C=O; 55.9
CSCC(CC[NH])N(C)C: CSCC(CC[NH-])N(C)C; 24.9
CSCC(Cl)C[CH]C(=O)O: CSCC(Cl)C[CH-]C(=O)O; 51.2
CSCC(Cl)CCC([O])=O: CSCC(Cl)CCC(=O)[O-]; 87.1
CSCCC(C[O])CCN: CSCCC(C[O-])CCN; 55.0